Conformers (computed, gas phase, atoms numbered as in the SMILES, hydrogens last, ±0.4 kJ/mol)

C1CCC(CN[C@]23CCCN[C@H]2CNC3)CC1

conformer: shape | relative energy (kJ/mol)
1: C3-C4-C5-N6 -62°; C4-C5-N6-C7 -175°; C5-N6-C7-C8 -56°; C5 on C4 equatorial; N6 on C7 equatorial; C15 on C7 axial; C13 on C12 equatorial | 0.0
2: C3-C4-C5-N6 -171°; C4-C5-N6-C7 -173°; C5-N6-C7-C8 -55°; C5 on C4 equatorial; N6 on C7 equatorial; C15 on C7 axial; C13 on C12 equatorial | 0.1
3: C3-C4-C5-N6 63°; C4-C5-N6-C7 -165°; C5-N6-C7-C8 78°; C5 on C4 axial; N6 on C7 equatorial; C15 on C7 axial; C13 on C12 equatorial | 5.1
4: C3-C4-C5-N6 61°; C4-C5-N6-C7 166°; C5-N6-C7-C8 164°; C5 on C4 equatorial; N6 on C7 axial; C15 on C7 equatorial; C13 on C12 axial | 5.4
5: C3-C4-C5-N6 -62°; C4-C5-N6-C7 179°; C5-N6-C7-C8 -75°; C5 on C4 equatorial; N6 on C7 axial; C15 on C7 equatorial; C13 on C12 axial | 7.8

C1CC[C@H](CNC2CC2)CSC1

1: C3-C4-C5-N6 66°; C4-C5-N6-C7 -177°; C5-N6-C7-C8 88° | 0.0
2: C3-C4-C5-N6 62°; C4-C5-N6-C7 73°; C5-N6-C7-C8 -97° | 1.6
3: C3-C4-C5-N6 61°; C4-C5-N6-C7 74°; C5-N6-C7-C8 -166° | 1.7
4: C3-C4-C5-N6 175°; C4-C5-N6-C7 -175°; C5-N6-C7-C8 87° | 2.8
5: C3-C4-C5-N6 178°; C4-C5-N6-C7 -57°; C5-N6-C7-C8 -151° | 3.0

C1CCC(CN[C@H]2CCC[C@H]3CCCCC[C@H]3C2)CC1

1: C3-C4-C5-N6 -62°; C4-C5-N6-C7 -172°; C5-N6-C7-C8 172°; C5 on C4 equatorial | 0.0
2: C3-C4-C5-N6 -57°; C4-C5-N6-C7 -55°; C5-N6-C7-C8 176°; C5 on C4 equatorial | 0.4
3: C3-C4-C5-N6 -175°; C4-C5-N6-C7 167°; C5-N6-C7-C8 63°; C5 on C4 equatorial | 3.0
4: C3-C4-C5-N6 -180°; C4-C5-N6-C7 99°; C5-N6-C7-C8 168°; C5 on C4 equatorial | 4.4
5: C3-C4-C5-N6 63°; C4-C5-N6-C7 177°; C5-N6-C7-C8 -63°; C5 on C4 equatorial | 10.2

C1CCC(CN[C@H]2CCC[C@H]3CCCCC[C@@H]3C2)CC1

1: C3-C4-C5-N6 -179°; C4-C5-N6-C7 -57°; C5-N6-C7-C8 164°; C5 on C4 equatorial | 0.0
2: C3-C4-C5-N6 61°; C4-C5-N6-C7 180°; C5-N6-C7-C8 157°; C5 on C4 equatorial | 0.4
3: C3-C4-C5-N6 63°; C4-C5-N6-C7 167°; C5-N6-C7-C8 61°; C5 on C4 equatorial | 4.3
4: C3-C4-C5-N6 -63°; C4-C5-N6-C7 166°; C5-N6-C7-C8 61°; C5 on C4 equatorial | 6.1
5: C3-C4-C5-N6 -64°; C4-C5-N6-C7 -179°; C5-N6-C7-C8 69°; C5 on C4 equatorial | 6.8

C1CCC(CN[C@H]2CCC[C@@H]3CCCCC[C@H]3C2)CC1

1: C3-C4-C5-N6 174°; C4-C5-N6-C7 175°; C5-N6-C7-C8 58°; C5 on C4 axial | 0.0
2: C3-C4-C5-N6 177°; C4-C5-N6-C7 59°; C5-N6-C7-C8 77°; C5 on C4 equatorial | 0.4
3: C3-C4-C5-N6 -55°; C4-C5-N6-C7 -67°; C5-N6-C7-C8 179°; C5 on C4 equatorial | 4.4
4: C3-C4-C5-N6 177°; C4-C5-N6-C7 180°; C5-N6-C7-C8 -62°; C5 on C4 axial | 9.8
5: C3-C4-C5-N6 -178°; C4-C5-N6-C7 84°; C5-N6-C7-C8 -57°; C5 on C4 equatorial | 15.4

C1CCC(CN[C@H]2CCCCOCC2)CC1

1: C3-C4-C5-N6 -55°; C4-C5-N6-C7 -51°; C5-N6-C7-C8 172°; C5 on C4 axial | 0.0
2: C3-C4-C5-N6 -176°; C4-C5-N6-C7 -180°; C5-N6-C7-C8 161°; C5 on C4 axial | 0.3
3: C3-C4-C5-N6 172°; C4-C5-N6-C7 171°; C5-N6-C7-C8 58°; C5 on C4 equatorial | 0.4
4: C3-C4-C5-N6 -64°; C4-C5-N6-C7 -174°; C5-N6-C7-C8 165°; C5 on C4 equatorial | 1.4
5: C3-C4-C5-N6 -171°; C4-C5-N6-C7 178°; C5-N6-C7-C8 67°; C5 on C4 axial | 2.0